Reaction thermochemistry (calculated, gas phase, 298.15 K, ±0.03 eV):

reaction: type, reaction enthalpy (eV), ΔG (eV), log10 K
NC1CCCC(N[N+](=O)[O-])C1 + ClCl (chlorine) = NC1CCCC(N[N+](=O)[O-])C1Cl + Cl (hydrogen chloride): chlorination of a saturated carbon, -1.376, -1.335, 22.6
NC1CCCC(N[N+](=O)[O-])C1 + ClCl (chlorine) = NC1CCC(Cl)C(N[N+](=O)[O-])C1 + Cl (hydrogen chloride): chlorination of a saturated carbon, -1.382, -1.337, 22.6